Conformers, computed (isolated molecules, atoms numbered as in the SMILES, hydrogens last, machine-learned potential, ±0.4 kJ/mol)

O=C(O)c1nonc1NC(=O)[C@@H]1OCS[C@H]1CCO

| conformer | shape | energy above the lowest (kJ/mol) |
| --- | --- | --- |
| 1 | O1-C2-O3-H20 0°; O1-C2-C4-N5 -180°; N7-C8-N9-C10 -1°; C8-N9-C10-O11 0°; N9-C10-C12-O13 13°; hydrogen bond N9-H···O1 2.15 Å; hydrogen bond O19-H···O11 1.91 Å | 0.00 |
| 2 | O1-C2-O3-H20 -10°; O1-C2-C4-N5 -40°; N7-C8-N9-C10 139°; C8-N9-C10-O11 -10°; N9-C10-C12-O13 20°; hydrogen bond O3-H···O19 1.88 Å | 0.76 |
| 3 | O1-C2-O3-H20 -180°; O1-C2-C4-N5 179°; N7-C8-N9-C10 0°; C8-N9-C10-O11 1°; N9-C10-C12-O13 -163°; hydrogen bond O3-H···N5 2.17 Å; hydrogen bond N9-H···O19 1.94 Å; hydrogen bond O19-H···O1 2.07 Å | 3.62 |
| 4 | O1-C2-O3-H20 180°; O1-C2-C4-N5 -179°; N7-C8-N9-C10 12°; C8-N9-C10-O11 -5°; N9-C10-C12-O13 -3°; hydrogen bond O3-H···N5 2.24 Å; hydrogen bond N9-H···O1 2.19 Å | 9.84 |
| 5 | O1-C2-O3-H20 0°; O1-C2-C4-N5 180°; N7-C8-N9-C10 -1°; C8-N9-C10-O11 0°; N9-C10-C12-O13 16°; hydrogen bond N9-H···O1 2.14 Å | 10.08 |

O/N=C/NNc1nnns1

| conformer | shape | energy above the lowest (kJ/mol) |
| --- | --- | --- |
| 1 | H11-O1-N2-C3 178°; N2-C3-N4-N5 -11°; C3-N4-N5-C6 95°; N4-N5-C6-N7 -162° | 0.00 |
| 2 | H11-O1-N2-C3 178°; N2-C3-N4-N5 137°; C3-N4-N5-C6 140°; N4-N5-C6-N7 163° | 5.77 |
| 3 | H11-O1-N2-C3 -179°; N2-C3-N4-N5 -134°; C3-N4-N5-C6 -99°; N4-N5-C6-N7 164° | 6.69 |
| 4 | H11-O1-N2-C3 177°; N2-C3-N4-N5 18°; C3-N4-N5-C6 64°; N4-N5-C6-N7 24° | 7.06 |

O/N=C\NNc1nnns1

| conformer | shape | energy above the lowest (kJ/mol) |
| --- | --- | --- |
| 1 | H11-O1-N2-C3 177°; N2-C3-N4-N5 -158°; C3-N4-N5-C6 -135°; N4-N5-C6-N7 -163° | 0.00 |
| 2 | H11-O1-N2-C3 178°; N2-C3-N4-N5 -156°; C3-N4-N5-C6 -94°; N4-N5-C6-N7 164° | 1.52 |
| 3 | H11-O1-N2-C3 -177°; N2-C3-N4-N5 156°; C3-N4-N5-C6 -88°; N4-N5-C6-N7 -162° | 1.67 |
| 4 | H11-O1-N2-C3 174°; N2-C3-N4-N5 -158°; C3-N4-N5-C6 88°; N4-N5-C6-N7 -12° | 6.60 |

O=C(O)[C@@H]1CCC[C@@H](Cl)O1

| conformer | shape | energy above the lowest (kJ/mol) |
| --- | --- | --- |
| 1 | O1-C2-O3-H11 180°; O1-C2-C4-C5 -51°; C2 on C4 equatorial; Cl9 on C8 axial; hydrogen bond O3-H···O10 1.92 Å | 0.00 |
| 2 | O1-C2-O3-H11 -1°; O1-C2-C4-C5 107°; C2 on C4 equatorial; Cl9 on C8 axial | 4.59 |
| 3 | O1-C2-O3-H11 179°; O1-C2-C4-C5 -47°; hydrogen bond O3-H···O10 1.94 Å | 18.50 |
| 4 | O1-C2-O3-H11 0°; O1-C2-C4-C5 112° | 23.76 |
| 5 | O1-C2-O3-H11 176°; O1-C2-C4-C5 98°; C2 on C4 equatorial; Cl9 on C8 axial | 27.91 |

C=C[C@@H](S/C=C\CCl)[C@@H]1CO1

| conformer | shape | energy above the lowest (kJ/mol) |
| --- | --- | --- |
| 1 | C1-C2-C3-S4 -125°; C2-C3-S4-C5 59°; C3-S4-C5-C6 148°; C5-C6-C7-Cl8 -128°; C2-C3-C9-C10 143° | 0.00 |
| 2 | C1-C2-C3-S4 112°; C2-C3-S4-C5 -68°; C3-S4-C5-C6 -150°; C5-C6-C7-Cl8 129°; C2-C3-C9-C10 27° | 1.90 |
| 3 | C1-C2-C3-S4 118°; C2-C3-S4-C5 -60°; C3-S4-C5-C6 -151°; C5-C6-C7-Cl8 129°; C2-C3-C9-C10 150° | 2.10 |
| 4 | C1-C2-C3-S4 115°; C2-C3-S4-C5 64°; C3-S4-C5-C6 -149°; C5-C6-C7-Cl8 130°; C2-C3-C9-C10 30° | 2.20 |
| 5 | C1-C2-C3-S4 122°; C2-C3-S4-C5 -54°; C3-S4-C5-C6 159°; C5-C6-C7-Cl8 -128°; C2-C3-C9-C10 153° | 3.88 |

C=C[C@@H](S/C=C\CCl)[C@H]1CO1

| conformer | shape | energy above the lowest (kJ/mol) |
| --- | --- | --- |
| 1 | C1-C2-C3-S4 13°; C2-C3-S4-C5 66°; C3-S4-C5-C6 146°; C5-C6-C7-Cl8 -127°; C2-C3-C9-C10 -30° | 0.00 |
| 2 | C1-C2-C3-S4 -122°; C2-C3-S4-C5 -161°; C3-S4-C5-C6 155°; C5-C6-C7-Cl8 -127°; C2-C3-C9-C10 90° | 0.23 |
| 3 | C1-C2-C3-S4 117°; C2-C3-S4-C5 -174°; C3-S4-C5-C6 153°; C5-C6-C7-Cl8 -128°; C2-C3-C9-C10 89° | 0.57 |
| 4 | C1-C2-C3-S4 117°; C2-C3-S4-C5 -173°; C3-S4-C5-C6 157°; C5-C6-C7-Cl8 -128°; C2-C3-C9-C10 90° | 0.60 |
| 5 | C1-C2-C3-S4 -3°; C2-C3-S4-C5 -75°; C3-S4-C5-C6 -156°; C5-C6-C7-Cl8 127°; C2-C3-C9-C10 -38° | 3.59 |